Proton affinities (computed, gas phase, 298.15 K, ±2 kJ/mol):

**C=CC=C(C(=O)B(O)O)c1ccc(Cl)cc1**

ion formed: atom; proton affinity (kJ/mol)
C=CC=C(C(=[OH+])B(O)O)c1ccc(Cl)cc1: O; 893.1
C=CC=C(C(=O)B(O)[OH2+])c1ccc(Cl)cc1: O; 777.8

**COC(=O)COc1cccc(CN)c1**

COC(=O)COc1cccc(C[NH3+])c1: N; 948.9
COC(=[OH+])COc1cccc(CN)c1: O; 857.1
COC(=O)C[OH+]c1cccc(CN)c1: O; 839.8

**C#COc1cc(F)ns1**

C#COc1cc(F)[nH+]s1: N; 844.8
C#C[OH+]c1cc(F)ns1: O; 602.1